Cube of single atoms of Si, Si19, computed

Start (Å):
Si -0.05 0.05 0.00
Si 2.06 0.03 0.05
Si 3.99 0.05 -0.01
Si 4.12 1.74 0.03
Si 4.21 3.74 -0.00
Si 2.65 4.23 0.04
Si 0.58 4.21 0.01
Si 0.02 2.84 0.05
Si 0.06 -0.06 3.05
Si 2.78 -0.11 4.18
Si 4.18 0.61 4.28
Si 4.24 2.64 4.18
Si 3.68 4.20 4.14
Si 1.79 4.12 4.33
Si -0.01 3.89 4.18
Si -0.04 1.96 4.23
Si 4.19 0.03 2.15
Si 4.25 4.14 2.12
Si -0.06 4.22 2.02

Relaxed: Si19
Energy released: 1153 kcal/mol, ±2%

Relaxed positions (Å):
Si (-0.12, 0.31, -0.17); Si (2.04, 0.02, 0.42); Si (4.37, -0.07, 0.19); Si (3.36, 2.04, 1.05); Si (4.85, 3.36, -0.34); Si (2.62, 4.18, 0.11); Si (0.28, 4.37, -0.14); Si (0.87, 2.25, 0.78); Si (0.22, 0.03, 2.30); Si (1.86, 0.07, 4.10); Si (4.27, 0.43, 4.68); Si (3.37, 2.32, 3.54); Si (4.19, 4.47, 4.17); Si (1.81, 4.34, 3.95); Si (-0.48, 3.73, 4.50); Si (0.80, 2.11, 3.37); Si (3.91, 0.08, 2.48); Si (4.18, 4.22, 1.81); Si (0.26, 4.29, 2.25)

* * *

Spiral of single atoms of H and O, H14O14

Start (Å):
O -0.36 0.60 -0.02
O -1.05 -0.11 0.03
O -0.74 -1.04 0.04
O 0.00 -1.44 -0.07
O 1.04 -1.36 0.14
H 2.10 0.41 -0.03
H 1.79 1.40 0.01
H 1.05 2.08 -0.08
O 0.02 2.46 0.09
H -0.91 2.46 0.08
O -1.90 1.86 -0.04
H -2.64 1.11 -0.02
H -3.09 0.17 -0.00
H -2.89 -0.84 -0.10
H -2.61 -1.75 0.06
H -2.00 -2.59 -0.01
O -1.19 -3.14 -0.04
H -0.19 -3.57 0.02
O 0.86 -3.50 0.05
O 1.94 -3.20 0.09
O 2.77 -2.60 -0.00
O 3.41 -1.91 -0.03
O 3.92 -0.97 -0.04
H 4.01 0.07 -0.09
H 4.00 1.33 0.04
O 3.48 2.10 0.06
H 3.02 2.97 0.11
H 2.30 3.85 0.08

Relaxed: 2 O3, 3 H2O, HO2, O2, 2 H2 and 3 other small pieces
Energy released: 1966 kcal/mol, ±2%

Heated to 2200 K, 1.5 ps at each temperature: O3, 4 H2O, HO2, 2 O2, 2 H2 (hydrogen) and 2 other small pieces

* * *

Star of single atoms of O, O21

Start (Å):
O (0.01, 4.43, 0.01); O (-0.30, 3.04, 0.07); O (-0.68, 1.99, -0.01); O (-1.20, 0.74, 0.13); O (-1.53, -0.52, -0.04); O (-1.98, -1.61, 0.08); O (-2.32, -2.87, -0.07); O (-1.14, -2.53, -0.01); O (-0.03, -1.78, -0.04); O (0.78, -0.96, -0.04); O (1.96, -0.36, -0.04); O (3.03, 0.33, 0.07); O (3.93, 1.31, -0.12); O (1.89, 1.43, 0.02); O (0.65, 1.37, 0.02); O (-1.78, 1.35, 0.15); O (-3.03, 1.47, -0.02); O (-2.94, 0.49, -0.03); O (1.21, -2.47, -0.01); O (2.13, -3.15, -0.18); O (1.85, -1.57, -0.05)

Relaxed: 3 O3 and 6 O2
Energy released: 2770 kcal/mol, ±2%

Heated to 2200 K, 1.5 ps at each temperature: 2 O3, 7 O2 (oxygen) and O

* * *

Table of single atoms of O, O22

Start (Å):
O -2.68 -1.76 0.03
O -1.42 -1.71 0.09
O -0.11 -1.89 -0.01
O 1.12 -1.84 -0.01
O 2.43 -1.81 0.04
O 2.71 -0.69 0.07
O 2.61 0.55 0.06
O 2.64 1.72 -0.10
O 1.40 1.82 0.02
O 0.15 1.83 0.09
O -1.21 1.80 -0.09
O -2.42 1.70 0.02
O -2.56 0.76 0.05
O -2.72 -0.62 0.08
O -2.63 -1.58 -1.43
O -2.68 -1.81 -2.83
O -2.66 1.73 -1.29
O -2.73 1.78 -2.76
O 2.60 -1.63 -1.35
O 2.76 -1.81 -2.58
O 2.68 1.84 -1.32
O 2.75 1.86 -2.73

Relaxed: 2 O3 and 8 O2 (oxygen)
Energy released: 83.1 eV, ±2%

Relaxed positions (Å):
O (-3.08, -1.56, 0.54); O (-2.42, -0.50, 0.81); O (0.65, -1.57, -0.51); O (1.67, -1.27, 0.07); O (4.14, -3.27, 0.77); O (4.44, -2.27, 1.38); O (4.07, 0.74, 0.85); O (4.16, 1.94, 0.77); O (0.93, 1.71, 0.72); O (-0.14, 1.58, 0.18); O (-2.97, 1.97, -0.76); O (-4.16, 1.97, -0.34); O (-4.79, 0.86, -0.37); O (-4.27, -1.62, 0.98); O (-1.91, -0.92, -2.35); O (-1.17, 0.01, -2.56); O (-4.33, 1.19, -3.41); O (-3.47, 1.69, -4.10); O (4.47, -1.13, -1.68); O (3.74, -1.77, -2.40); O (2.71, 1.51, -2.08); O (1.73, 0.93, -2.49)